Computed bond dissociation enthalpies of CC(O)(Br)C#N (isolated molecules, 298.15 K, ±1.8 kJ/mol)

bond: radicals formed, bond dissociation enthalpy (kJ/mol)
O-H: CC([O])(Br)C#N + [H], 459.5
C-C: C[C](O)Br + [C]#N, 453.1
C-H: [CH2]C(O)(Br)C#N + [H], 426.3
C-O: C[C](Br)C#N + [OH], 358.7
C-C: [CH3] + N#C[C](O)Br, 347.9
C-Br: C[C](O)C#N + [Br], 229.6